# Calculated conformers (isolated molecules, atoms numbered as in the SMILES, hydrogens last, ±0.4 kJ/mol)

## C[C@@H](c1nccc2ncnnc12)[C@@H]1CCC[C@@H](OCBr)N1

| conformer | shape | ΔE (kJ/mol) |
| --- | --- | --- |
| 1 | C1-C2-C3-N4 96°; C1-C2-C13-C14 73°; C16-C17-O18-C19 167°; C17-O18-C19-Br20 66°; C2 on C13 equatorial; O18 on C17 axial; hydrogen bond N21-H···N4 2.23 Å | 0.00 |
| 2 | C1-C2-C3-N4 73°; C1-C2-C13-C14 73°; C16-C17-O18-C19 167°; C17-O18-C19-Br20 65°; C2 on C13 equatorial; O18 on C17 axial; hydrogen bond N21-H···N4 2.17 Å | 1.08 |
| 3 | C1-C2-C3-N4 29°; C1-C2-C13-C14 65°; C16-C17-O18-C19 -151°; C17-O18-C19-Br20 -80°; C2 on C13 equatorial; O18 on C17 axial | 1.54 |
| 4 | C1-C2-C3-N4 56°; C1-C2-C13-C14 72°; C16-C17-O18-C19 167°; C17-O18-C19-Br20 65°; C2 on C13 equatorial; O18 on C17 axial; hydrogen bond N21-H···N4 2.19 Å | 1.78 |
| 5 | C1-C2-C3-N4 39°; C1-C2-C13-C14 -58°; C16-C17-O18-C19 174°; C17-O18-C19-Br20 66°; C2 on C13 equatorial; O18 on C17 axial | 5.03 |

## C[C@@H](c1nccc2ncnnc12)[C@@H]1CCC[C@H](OCBr)N1

| conformer | shape | ΔE (kJ/mol) |
| --- | --- | --- |
| 1 | C1-C2-C3-N4 51°; C1-C2-C13-C14 -52°; C16-C17-O18-C19 172°; C17-O18-C19-Br20 -75°; C2 on C13 equatorial; O18 on C17 equatorial | 0.00 |
| 2 | C1-C2-C3-N4 50°; C1-C2-C13-C14 -45°; C16-C17-O18-C19 -167°; C17-O18-C19-Br20 98°; C2 on C13 equatorial; O18 on C17 equatorial | 2.09 |
| 3 | C1-C2-C3-N4 47°; C1-C2-C13-C14 -56°; C16-C17-O18-C19 91°; C17-O18-C19-Br20 77°; C2 on C13 axial; O18 on C17 axial | 2.73 |
| 4 | C1-C2-C3-N4 -143°; C1-C2-C13-C14 -79°; C16-C17-O18-C19 170°; C17-O18-C19-Br20 -75°; C2 on C13 equatorial; O18 on C17 equatorial | 8.44 |
| 5 | C1-C2-C3-N4 57°; C1-C2-C13-C14 -171°; C16-C17-O18-C19 135°; C17-O18-C19-Br20 71° | 9.87 |

## C[C@@H](c1ncccc1O)[C@@H]1C[C@@H]2CCCC[C@@H]2O1

| conformer | shape | ΔE (kJ/mol) |
| --- | --- | --- |
| 1 | C1-C2-C3-N4 23°; C7-C8-O9-H26 146°; C1-C2-C10-C11 -71°; hydrogen bond O9-H···O18 1.77 Å | 0.00 |
| 2 | C1-C2-C3-N4 23°; C7-C8-O9-H26 147°; C1-C2-C10-C11 -72°; hydrogen bond O9-H···O18 1.76 Å | 1.56 |
| 3 | C1-C2-C3-N4 23°; C7-C8-O9-H26 147°; C1-C2-C10-C11 -73°; hydrogen bond O9-H···O18 1.76 Å | 1.58 |
| 4 | C1-C2-C3-N4 -111°; C7-C8-O9-H26 -161°; C1-C2-C10-C11 70°; hydrogen bond O9-H···O18 1.71 Å | 10.01 |
| 5 | C1-C2-C3-N4 -112°; C7-C8-O9-H26 -160°; C1-C2-C10-C11 69°; hydrogen bond O9-H···O18 1.70 Å | 11.78 |

## C[C@@H](c1ncccc1O)[C@@H]1C[C@H]2CCCC[C@@H]2O1

| conformer | shape | ΔE (kJ/mol) |
| --- | --- | --- |
| 1 | C1-C2-C3-N4 25°; C7-C8-O9-H26 147°; C1-C2-C10-C11 -75°; C11 on C12 equatorial; O18 on C17 equatorial; hydrogen bond O9-H···O18 1.77 Å | 0.00 |
| 2 | C1-C2-C3-N4 -119°; C7-C8-O9-H26 -154°; C1-C2-C10-C11 59°; C11 on C12 equatorial; O18 on C17 equatorial; hydrogen bond O9-H···O18 1.71 Å | 13.27 |
| 3 | C1-C2-C3-N4 25°; C7-C8-O9-H26 148°; C1-C2-C10-C11 -75°; hydrogen bond O9-H···O18 1.78 Å | 23.38 |

## C[C@@H](c1ncccc1O)c1c(CCO)ccc2nnccc12

| conformer | shape | ΔE (kJ/mol) |
| --- | --- | --- |
| 1 | C1-C2-C3-N4 0°; C7-C8-O9-H30 158°; C1-C2-C10-C11 103°; C10-C11-C12-C13 81°; C11-C12-C13-O14 48° | 0.00 |
| 2 | C1-C2-C3-N4 -1°; C7-C8-O9-H30 159°; C1-C2-C10-C11 99°; C10-C11-C12-C13 94°; C11-C12-C13-O14 172° | 5.59 |
| 3 | C1-C2-C3-N4 3°; C7-C8-O9-H30 157°; C1-C2-C10-C11 103°; C10-C11-C12-C13 -170°; C11-C12-C13-O14 -72° | 8.79 |
| 4 | C1-C2-C3-N4 12°; C7-C8-O9-H30 3°; C1-C2-C10-C11 109°; C10-C11-C12-C13 -78°; C11-C12-C13-O14 -56° | 12.69 |
| 5 | C1-C2-C3-N4 10°; C7-C8-O9-H30 3°; C1-C2-C10-C11 105°; C10-C11-C12-C13 178°; C11-C12-C13-O14 69° | 15.29 |

## C[C@@H](c1ncccn1)[C@@H]1C[C@@H]2CNC[C@H]3O[C@@H](CN)CC[C@]23O1

| conformer | shape | ΔE (kJ/mol) |
| --- | --- | --- |
| 1 | C1-C2-C3-N4 -123°; C1-C2-C9-C10 180°; O16-C17-C18-N19 -62°; C17-C18-N19-H44 177° | 0.00 |
| 2 | C1-C2-C3-N4 56°; C1-C2-C9-C10 -179°; O16-C17-C18-N19 -62°; C17-C18-N19-H44 176° | 2.21 |
| 3 | C1-C2-C3-N4 -125°; C1-C2-C9-C10 179°; O16-C17-C18-N19 64°; C17-C18-N19-H44 -55° | 3.33 |
| 4 | C1-C2-C3-N4 53°; C1-C2-C9-C10 -180°; O16-C17-C18-N19 -175°; C17-C18-N19-H44 165° | 5.89 |